Geometry and vibrations (calculated, gas phase, Å, at the energy minimum)

**CC(=O)NCC#CCCN, C7H12N2O**

Vibrational wavenumbers, cm⁻¹: 3, 21, 45, 56, 86, 137, 157, 209, 239, 295, 327, 352, 375, 390, 488, 572, 612, 630, 738, 853, 866, 921, 987, 1002, 1009, 1024, 1061, 1120, 1128, 1169, 1180, 1258, 1258, 1269, 1354, 1383, 1392, 1401, 1410, 1479, 1481, 1492, 1501, 1514, 1541, 1669, 1744, 2316, 3037, 3052, 3052, 3059, 3082, 3086, 3103, 3144, 3149, 3496, 3580, 3671
Zero-point energy: 117.3 kcal/mol
Entropy at 298.15 K (vibrations below 60 cm^-1 counted as 60): 468.6 J/(mol K)
Rotational constants (GHz): 2.965, 0.440, 0.411

22
CC(=O)NCC#CCCN
C -1.821 2.852 2.298
C -0.899 1.693 2.579
O -0.662 1.304 3.710
N -0.342 1.098 1.495
C 0.580 -0.010 1.670
C 0.989 -0.536 0.370
C 1.341 -0.952 -0.707
C 1.710 -1.466 -2.024
C 0.521 -1.445 -2.996
N -0.635 -2.225 -2.590
H -1.966 3.036 1.236
H -1.406 3.744 2.763
H -2.781 2.649 2.765
H -0.507 1.450 0.571
H 0.096 -0.786 2.263
H 1.453 0.317 2.236
H 2.530 -0.873 -2.433
H 2.074 -2.490 -1.919
H 0.201 -0.412 -3.138
H 0.859 -1.811 -3.965
H -0.390 -3.204 -2.512
H -0.943 -1.931 -1.671

**C=C[C@@H](N/C=C/F)c1ccc(N)cc1, C11H13FN2**

Vibrational wavenumbers, cm⁻¹: 33, 43, 67, 86, 129, 155, 197, 218, 260, 276, 330, 343, 387, 398, 413, 416, 436, 530, 562, 604, 640, 650, 691, 719, 743, 772, 815, 830, 840, 861, 922, 946, 953, 967, 979, 1016, 1032, 1042, 1094, 1140, 1143, 1176, 1193, 1205, 1244, 1289, 1304, 1311, 1313, 1321, 1341, 1352, 1370, 1458, 1471, 1500, 1557, 1636, 1657, 1674, 1690, 1734, 2960, 3143, 3158, 3162, 3171, 3181, 3196, 3198, 3238, 3245, 3565, 3582, 3667
Zero-point energy: 138.6 kcal/mol
Entropy at 298.15 K (vibrations below 60 cm^-1 counted as 60): 486.7 J/(mol K)
Rotational constants (GHz): 0.790, 0.485, 0.349

27
C=C[C@@H](N/C=C/F)c1ccc(N)cc1
C -3.591 0.320 -0.545
C -2.343 0.343 -1.007
C -1.263 -0.587 -0.532
N -0.834 -1.406 -1.657
C -0.078 -2.550 -1.392
C 0.541 -2.838 -0.248
F 1.292 -3.962 -0.174
C -0.110 0.209 0.050
C -0.122 0.566 1.395
C 0.900 1.326 1.946
C 1.969 1.749 1.154
N 2.975 2.558 1.688
C 1.982 1.396 -0.196
C 0.955 0.636 -0.739
H -4.336 1.015 -0.904
H -3.896 -0.391 0.211
H -2.044 1.064 -1.760
H -1.675 -1.219 0.268
H -1.597 -1.602 -2.285
H 0.035 -3.231 -2.224
H 0.561 -2.253 0.656
H -0.942 0.244 2.025
H 0.872 1.594 2.994
H 3.853 2.499 1.199
H 3.106 2.451 2.680
H 2.805 1.716 -0.823
H 0.985 0.351 -1.781